Dissociation curves (calculated, isolated molecules, molecules kept rigid in the shapes that they have in contact, zero with the same shapes far apart, machine-learned potential, ±0.004 eV)

CSCCCBr and pyrrole (c1cc[nH]c1), Br···N

distance (Å),interaction energy (eV)
3.11,-0.180
3.31,-0.280
3.51,-0.302
3.71,-0.289
3.91,-0.259
4.21,-0.210
4.51,-0.165
5.01,-0.108
5.51,-0.072
6.51,-0.033
7.51,-0.017
9.51,-0.005

COCP and pyrrole (c1cc[nH]c1), O···H

distance (Å),interaction energy (eV)
1.56,-0.090
1.76,-0.248
1.96,-0.282
2.16,-0.265
2.36,-0.229
2.66,-0.173
2.96,-0.127
3.46,-0.075
3.96,-0.045
4.96,-0.019
5.96,-0.009
7.96,-0.003

benzene (c1ccccc1) and dimethyl ether (COC), C···O

distance (Å),interaction energy (eV)
2.88,-0.048
3.08,-0.103
3.28,-0.115
3.48,-0.109
3.68,-0.096
3.98,-0.074
4.28,-0.055
4.78,-0.033
5.28,-0.021
6.28,-0.009
7.28,-0.004
9.28,-0.001